Calculated positions (Å), molecules relaxed and distorted. Atoms in the order of the SMILES, hydrogens last

# N#CC/C=C\C=N\B(O)O

0.242 eV higher:
17
positions
N -0.792 3.791 -2.366
C -0.154 2.881 -2.005
C 0.687 1.754 -1.636
C 0.034 0.425 -2.042
C -0.215 -0.586 -1.231
C -0.093 -0.630 0.215
N -0.391 -1.640 0.909
B -0.180 -1.686 2.334
O -1.025 -2.366 3.118
O 0.872 -1.008 2.899
H 1.626 1.902 -2.068
H 0.838 1.824 -0.513
H -0.124 0.401 -3.087
H -0.675 -1.459 -1.688
H 0.333 0.279 0.708
H -1.681 -2.873 2.636
H 0.909 -1.089 3.844

Relaxed:
17
positions
N -0.818 3.784 -2.363
C -0.155 2.903 -2.019
C 0.674 1.769 -1.601
C 0.058 0.463 -2.027
C -0.251 -0.567 -1.229
C -0.068 -0.616 0.217
N -0.392 -1.656 0.882
B -0.173 -1.666 2.326
O -1.001 -2.385 3.133
O 0.868 -0.979 2.871
H 1.653 1.884 -2.070
H 0.822 1.827 -0.526
H -0.137 0.374 -3.088
H -0.677 -1.462 -1.663
H 0.353 0.265 0.712
H -1.668 -2.845 2.622
H 0.912 -1.091 3.823

# CSC[C@H](O)[C@H](O)c1ccccc1

Relaxed:
27
positions
C -0.960 -0.968 3.381
S 0.271 0.347 3.335
C 0.427 0.571 1.551
C 1.105 -0.606 0.863
O 2.324 -0.944 1.503
C 1.484 -0.290 -0.588
O 2.447 0.742 -0.616
C 0.282 0.108 -1.398
C 0.062 1.431 -1.770
C -1.084 1.778 -2.478
C -2.020 0.808 -2.820
C -1.801 -0.517 -2.457
C -0.654 -0.864 -1.754
H -0.587 -1.885 2.932
H -1.180 -1.155 4.429
H -1.870 -0.650 2.878
H -0.557 0.752 1.121
H 1.031 1.469 1.418
H 0.430 -1.469 0.857
H 2.181 -0.824 2.452
H 1.910 -1.208 -1.008
H 3.113 0.489 0.032
H 0.796 2.179 -1.508
H -1.245 2.808 -2.766
H -2.909 1.079 -3.371
H -2.518 -1.280 -2.727
H -0.478 -1.899 -1.490

6.704 eV higher:
27
positions
C -0.866 -0.939 3.423
S 0.219 0.429 3.357
C 0.606 0.662 1.584
C 0.998 -0.611 0.827
O 2.249 -1.003 1.505
C 1.562 -0.217 -0.416
O 2.378 0.713 -0.549
C 0.231 0.059 -1.446
C -0.028 1.470 -1.807
C -1.102 1.757 -2.440
C -1.965 0.574 -2.800
C -1.816 -0.520 -2.476
C -0.712 -0.936 -1.716
H -0.625 -1.856 2.996
H -1.172 -1.222 4.572
H -1.847 -0.627 2.936
H -0.459 0.777 1.120
H 1.051 1.484 1.338
H 0.418 -1.413 0.716
H 2.181 -0.733 2.482
H 1.967 -1.167 -1.076
H 3.222 0.573 0.038
H 0.712 2.158 -1.545
H -1.242 2.707 -2.781
H -2.924 1.108 -3.374
H -2.539 -1.224 -2.681
H -0.333 -1.909 -1.412